## Conformers of c1ccc(C[C@@H]2[C@@H]3[C@@H](Oc4ccccc4)[C@H]23)cc1 (computed, isolated molecules, atoms numbered as in the SMILES, hydrogens last, machine-learned potential, ±0.4 kJ/mol)

| conformer | shape | ΔE (kJ/mol) |
| --- | --- | --- |
| 1 | C3-C4-C5-C6 96°; C4-C5-C6-C7 154°; C7-C8-O9-C10 159°; C8-O9-C10-C11 169° | 0.0 |
| 2 | C3-C4-C5-C6 80°; C4-C5-C6-C7 -75°; C7-C8-O9-C10 -90°; C8-O9-C10-C11 -169° | 0.0 |
| 3 | C3-C4-C5-C6 78°; C4-C5-C6-C7 -78°; C7-C8-O9-C10 161°; C8-O9-C10-C11 -12° | 0.3 |
| 4 | C3-C4-C5-C6 80°; C4-C5-C6-C7 -80°; C7-C8-O9-C10 158°; C8-O9-C10-C11 -9° | 0.4 |